Computed heats of reaction (gas phase, 298.15 K, machine-learned potential, ±3 kJ/mol)

reaction: heat of reaction (kJ/mol); Gibbs energy of reaction (kJ/mol)
- COB(O)c1nn[nH]c1NN + ClCl (chlorine) ⇌ NNc1[nH]nnc1B(O)OCCl + Cl (hydrogen chloride): -136; -132
- COB(O)c1nnc(O)o1 + ClCl (chlorine) ⇌ OB(OCCl)c1nnc(O)o1 + Cl (hydrogen chloride): -123; -118
- COB(O)c1nnc[nH]1 + O[N+](=O)[O-] (nitric acid) ⇌ COB(O)c1nnc([N+](=O)[O-])[nH]1 + O (water): -92; -87
- COB(O)c1nnc[nH]1 + ClCl (chlorine) ⇌ OB(OCCl)c1nnc[nH]1 + Cl (hydrogen chloride): -123; -119
- COB(O)c1nnc[nH]1 + ClCl (chlorine) ⇌ COB(O)c1nnc(Cl)[nH]1 + Cl (hydrogen chloride): -108; -106
- COB(O)c1nnns1 + ClCl (chlorine) ⇌ OB(OCCl)c1nnns1 + Cl (hydrogen chloride): -121; -116
- COB(O)n1cc(B(O)O)nn1 + ClCl (chlorine) ⇌ OB(O)c1cn(B(O)OCCl)nn1 + Cl (hydrogen chloride): -101; -96
- COB(O)n1cc(B(O)O)nn1 + ClCl (chlorine) ⇌ COB(O)n1nnc(B(O)O)c1Cl + Cl (hydrogen chloride): -68; -66
- COB(O)n1cc(B(O)O)nn1 + O[N+](=O)[O-] (nitric acid) ⇌ COB(O)n1nnc(B(O)O)c1[N+](=O)[O-] + O (water): -69; -61
- COC#CC1CCCN1 + [H][H] (hydrogen) ⇌ COC=CC1CCCN1: -220; -178
- COC#CC1CCCN1 + ClCl (chlorine) ⇌ COC#CC1(Cl)CCCN1 + Cl (hydrogen chloride): -147; -145
- COC#CC1CCCN1 + ClCl (chlorine) ⇌ ClCOC#CC1CCCN1 + Cl (hydrogen chloride): -118; -115
- COC#CC1CCCN1 + C (methane) ⇌ C#COC (methoxyacetylene) + CC1CCCN1: 16; 11
- COC#Cc1ccsc1 + O[N+](=O)[O-] (nitric acid) ⇌ COC#Cc1cscc1[N+](=O)[O-] + O (water): -114; -107
- COC#Cc1ccsc1 + [H][H] (hydrogen) ⇌ COC=Cc1ccsc1: -215; -173
- COC#Cc1ccsc1 + ClCl (chlorine) ⇌ COC#Cc1csc(Cl)c1 + Cl (hydrogen chloride): -105; -104
- COC#Cc1ccsc1 + C (methane) ⇌ C#COC (methoxyacetylene) + Cc1ccsc1: 28; 21
- COC#Cc1ccsc1 + ClCl (chlorine) ⇌ ClCOC#Cc1ccsc1 + Cl (hydrogen chloride): -119; -115
- COC#Cc1ccsc1 + O[N+](=O)[O-] (nitric acid) ⇌ COC#Cc1ccsc1[N+](=O)[O-] + O (water): -110; -104
- COC#Cc1ccsc1 + ClCl (chlorine) ⇌ COC#Cc1cscc1Cl + Cl (hydrogen chloride): -116; -114
- COC#Cc1ncnn1C#N + O (water) ⇌ COC#Cc1ncnn1C(N)=O: -162; -114
- COC#Cc1ncnn1C#N + O[N+](=O)[O-] (nitric acid) ⇌ COC#Cc1nc([N+](=O)[O-])nn1C#N + O (water): -80; -75
- COC#Cc1ncnn1C#N + ClCl (chlorine) ⇌ N#Cn1ncnc1C#COCCl + Cl (hydrogen chloride): -114; -108
- COC#Cc1ncnn1C#N + C (methane) ⇌ C#COC (methoxyacetylene) + Cc1ncnn1C#N: 11; 3
- COC#Cc1ncnn1C#N + ClCl (chlorine) ⇌ COC#Cc1nc(Cl)nn1C#N + Cl (hydrogen chloride): -108; -106
- COC#Cc1ncnn1C#N + [H][H] (hydrogen) ⇌ COC=Cc1ncnn1C#N: -237; -195